**Bond dissociation enthalpies (calculated, gas phase, 298.15 K, from a machine-learned potential, ±0.02 eV)**

Cc1ccc(C(Cl)CCP(C)C)cc1:

{"bond": "C-P", "radicals_formed": "[CH2]CC(Cl)c1ccc(C)cc1 + C[P]C", "bond_dissociation_enthalpy_ev": 3.187}
{"bond": "C-Cl", "radicals_formed": "Cc1ccc([CH]CCP(C)C)cc1 + [Cl]", "bond_dissociation_enthalpy_ev": 3.206}
{"bond": "C-P", "radicals_formed": "C[P]CCC(Cl)c1ccc(C)cc1 + [CH3]", "bond_dissociation_enthalpy_ev": 3.225}
{"bond": "C-C", "radicals_formed": "Cc1ccc([CH]Cl)cc1 + [CH2]CP(C)C", "bond_dissociation_enthalpy_ev": 3.305}
{"bond": "C-C", "radicals_formed": "[CH2]C(Cl)c1ccc(C)cc1 + [CH2]P(C)C", "bond_dissociation_enthalpy_ev": 3.693}
{"bond": "C-H", "radicals_formed": "Cc1ccc([C](Cl)CCP(C)C)cc1 + [H]", "bond_dissociation_enthalpy_ev": 3.757}
{"bond": "C-H", "radicals_formed": "[CH2]c1ccc(C(Cl)CCP(C)C)cc1 + [H]", "bond_dissociation_enthalpy_ev": 3.875}
{"bond": "C-H", "radicals_formed": "Cc1ccc(C(Cl)C[CH]P(C)C)cc1 + [H]", "bond_dissociation_enthalpy_ev": 4.097}
{"bond": "C-H", "radicals_formed": "Cc1ccc(C(Cl)[CH]CP(C)C)cc1 + [H]", "bond_dissociation_enthalpy_ev": 4.198}
{"bond": "C-H", "radicals_formed": "[CH2]P(C)CCC(Cl)c1ccc(C)cc1 + [H]", "bond_dissociation_enthalpy_ev": 4.245}
{"bond": "C-C", "radicals_formed": "Cc1cc[c]cc1 + CP(C)CC[CH]Cl", "bond_dissociation_enthalpy_ev": 4.401}
{"bond": "C-C", "radicals_formed": "[CH3] + CP(C)CCC(Cl)c1cc[c]cc1", "bond_dissociation_enthalpy_ev": 4.489}
{"bond": "C-H", "radicals_formed": "Cc1[c]cc(C(Cl)CCP(C)C)cc1 + [H]", "bond_dissociation_enthalpy_ev": 4.884}
{"bond": "C-H", "radicals_formed": "Cc1c[c]c(C(Cl)CCP(C)C)cc1 + [H]", "bond_dissociation_enthalpy_ev": 4.899}

N#CCC(O)(O)CCCO:

{"bond": "C-C", "radicals_formed": "[CH2]C#N + OCCC[C](O)O", "bond_dissociation_enthalpy_ev": 3.596}
{"bond": "C-C", "radicals_formed": "[CH2]CC(O)(O)CC#N + [CH2]O", "bond_dissociation_enthalpy_ev": 3.844}
{"bond": "C-C", "radicals_formed": "N#CC[C](O)O + [CH2]CCO", "bond_dissociation_enthalpy_ev": 3.982}
{"bond": "C-C", "radicals_formed": "[CH2]C(O)(O)CC#N + [CH2]CO", "bond_dissociation_enthalpy_ev": 4.077}
{"bond": "C-H", "radicals_formed": "N#C[CH]C(O)(O)CCCO + [H]", "bond_dissociation_enthalpy_ev": 4.143}
{"bond": "C-O", "radicals_formed": "[CH2]CCC(O)(O)CC#N + [OH]", "bond_dissociation_enthalpy_ev": 4.175}
{"bond": "C-H", "radicals_formed": "N#CCC(O)(O)CC[CH]O + [H]", "bond_dissociation_enthalpy_ev": 4.182}
{"bond": "C-H", "radicals_formed": "N#CCC(O)(O)C[CH]CO + [H]", "bond_dissociation_enthalpy_ev": 4.217}
{"bond": "C-H", "radicals_formed": "N#CCC(O)(O)[CH]CCO + [H]", "bond_dissociation_enthalpy_ev": 4.316}
{"bond": "C-O", "radicals_formed": "N#CC[C](O)CCCO + [OH]", "bond_dissociation_enthalpy_ev": 4.339}
{"bond": "O-H", "radicals_formed": "N#CCC(O)(O)CCC[O] + [H]", "bond_dissociation_enthalpy_ev": 4.626}
{"bond": "O-H", "radicals_formed": "N#CCC([O])(O)CCCO + [H]", "bond_dissociation_enthalpy_ev": 4.742}
{"bond": "C-C", "radicals_formed": "[C]#N + [CH2]C(O)(O)CCCO", "bond_dissociation_enthalpy_ev": 5.283}

CC(=O)NCN(C)C(=O)CO:

{"bond": "C-H", "radicals_formed": "CC(=O)NCN(C)C(=O)[CH]O + [H]", "bond_dissociation_enthalpy_ev": 3.679}
{"bond": "C-C", "radicals_formed": "CC(=O)NCN(C)[C]=O + [CH2]O", "bond_dissociation_enthalpy_ev": 3.735}
{"bond": "C-N", "radicals_formed": "[CH2]NC(C)=O + C[N]C(=O)CO", "bond_dissociation_enthalpy_ev": 3.866}
{"bond": "C-C", "radicals_formed": "[CH3] + CN(CN[C]=O)C(=O)CO", "bond_dissociation_enthalpy_ev": 3.887}
{"bond": "C-N", "radicals_formed": "CC([NH])=O + [CH2]N(C)C(=O)CO", "bond_dissociation_enthalpy_ev": 4.003}
{"bond": "C-O", "radicals_formed": "[CH2]C(=O)N(C)CNC(C)=O + [OH]", "bond_dissociation_enthalpy_ev": 4.023}
{"bond": "C-H", "radicals_formed": "CC(=O)N[CH]N(C)C(=O)CO + [H]", "bond_dissociation_enthalpy_ev": 4.031}
{"bond": "C-N", "radicals_formed": "CC(=O)NC[N]C(=O)CO + [CH3]", "bond_dissociation_enthalpy_ev": 4.036}
{"bond": "C-H", "radicals_formed": "[CH2]N(CNC(C)=O)C(=O)CO + [H]", "bond_dissociation_enthalpy_ev": 4.069}
{"bond": "C-N", "radicals_formed": "C[N]CNC(C)=O + O=[C]CO", "bond_dissociation_enthalpy_ev": 4.190}
{"bond": "C-H", "radicals_formed": "[CH2]C(=O)NCN(C)C(=O)CO + [H]", "bond_dissociation_enthalpy_ev": 4.270}
{"bond": "C-N", "radicals_formed": "C[C]=O + CN(C[NH])C(=O)CO", "bond_dissociation_enthalpy_ev": 4.290}
{"bond": "O-H", "radicals_formed": "CC(=O)NCN(C)C(=O)C[O] + [H]", "bond_dissociation_enthalpy_ev": 4.735}
{"bond": "N-H", "radicals_formed": "CC(=O)[N]CN(C)C(=O)CO + [H]", "bond_dissociation_enthalpy_ev": 4.779}

C=NOC(=O)CSC:

{"bond": "N-O", "radicals_formed": "C=[N] + CSCC([O])=O", "bond_dissociation_enthalpy_ev": 2.024}
{"bond": "C-S", "radicals_formed": "[CH2]C(=O)ON=C + C[S]", "bond_dissociation_enthalpy_ev": 2.962}
{"bond": "C-O", "radicals_formed": "C=N[O] + CSC[C]=O", "bond_dissociation_enthalpy_ev": 3.086}
{"bond": "C-S", "radicals_formed": "C=NOC(=O)C[S] + [CH3]", "bond_dissociation_enthalpy_ev": 3.257}
{"bond": "C-C", "radicals_formed": "C=NO[C]=O + [CH2]SC", "bond_dissociation_enthalpy_ev": 3.579}
{"bond": "C-H", "radicals_formed": "C=NOC(=O)[CH]SC + [H]", "bond_dissociation_enthalpy_ev": 3.706}
{"bond": "C-H", "radicals_formed": "[CH2]SCC(=O)ON=C + [H]", "bond_dissociation_enthalpy_ev": 4.104}
{"bond": "C-H", "radicals_formed": "[CH]=NOC(=O)CSC + [H]", "bond_dissociation_enthalpy_ev": 4.541}

NC(=O)CCCC(F)(F)F:

{"bond": "C-C", "radicals_formed": "[CH2]C(N)=O + [CH2]CC(F)(F)F", "bond_dissociation_enthalpy_ev": 3.793}
{"bond": "C-C", "radicals_formed": "N[C]=O + [CH2]CCC(F)(F)F", "bond_dissociation_enthalpy_ev": 3.808}
{"bond": "C-C", "radicals_formed": "[CH2]CC(N)=O + [CH2]C(F)(F)F", "bond_dissociation_enthalpy_ev": 4.056}
{"bond": "C-H", "radicals_formed": "NC(=O)[CH]CCC(F)(F)F + [H]", "bond_dissociation_enthalpy_ev": 4.114}
{"bond": "C-N", "radicals_formed": "[NH2] + O=[C]CCCC(F)(F)F", "bond_dissociation_enthalpy_ev": 4.311}
{"bond": "C-H", "radicals_formed": "NC(=O)C[CH]CC(F)(F)F + [H]", "bond_dissociation_enthalpy_ev": 4.358}
{"bond": "C-H", "radicals_formed": "NC(=O)CC[CH]C(F)(F)F + [H]", "bond_dissociation_enthalpy_ev": 4.420}
{"bond": "C-C", "radicals_formed": "[CH2]CCC(N)=O + F[C](F)F", "bond_dissociation_enthalpy_ev": 4.430}
{"bond": "N-H", "radicals_formed": "[NH]C(=O)CCCC(F)(F)F + [H]", "bond_dissociation_enthalpy_ev": 4.876}
{"bond": "C-F", "radicals_formed": "NC(=O)CCC[C](F)F + [F]", "bond_dissociation_enthalpy_ev": 5.536}

CSc1ccnc(C(F)(F)F)c1:

{"bond": "C-S", "radicals_formed": "[CH3] + FC(F)(F)c1cc([S])ccn1", "bond_dissociation_enthalpy_ev": 3.146}
{"bond": "C-S", "radicals_formed": "C[S] + FC(F)(F)c1c[c]ccn1", "bond_dissociation_enthalpy_ev": 3.802}
{"bond": "C-H", "radicals_formed": "[CH2]Sc1ccnc(C(F)(F)F)c1 + [H]", "bond_dissociation_enthalpy_ev": 4.133}
{"bond": "C-C", "radicals_formed": "CSc1c[c]ncc1 + F[C](F)F", "bond_dissociation_enthalpy_ev": 4.516}
{"bond": "C-H", "radicals_formed": "CSc1c[c]nc(C(F)(F)F)c1 + [H]", "bond_dissociation_enthalpy_ev": 4.685}
{"bond": "C-H", "radicals_formed": "CSc1[c]cnc(C(F)(F)F)c1 + [H]", "bond_dissociation_enthalpy_ev": 4.922}
{"bond": "C-H", "radicals_formed": "CSc1[c]c(C(F)(F)F)ncc1 + [H]", "bond_dissociation_enthalpy_ev": 4.934}
{"bond": "C-F", "radicals_formed": "CSc1ccnc([C](F)F)c1 + [F]", "bond_dissociation_enthalpy_ev": 5.170}

C=C(C)c1ccncn1:

{"bond": "C-H", "radicals_formed": "[CH2]C(=C)c1ccncn1 + [H]", "bond_dissociation_enthalpy_ev": 3.872}
{"bond": "C-C", "radicals_formed": "C=[C]c1ccncn1 + [CH3]", "bond_dissociation_enthalpy_ev": 4.229}
{"bond": "C-H", "radicals_formed": "C=C(C)c1c[c]ncn1 + [H]", "bond_dissociation_enthalpy_ev": 4.626}
{"bond": "C-H", "radicals_formed": "C=C(C)c1ccn[c]n1 + [H]", "bond_dissociation_enthalpy_ev": 4.699}
{"bond": "C-C", "radicals_formed": "C=[C]C + [c]1ccncn1", "bond_dissociation_enthalpy_ev": 4.750}
{"bond": "C-H", "radicals_formed": "[CH]=C(C)c1ccncn1 + [H]", "bond_dissociation_enthalpy_ev": 4.834}
{"bond": "C-H", "radicals_formed": "C=C(C)c1[c]cncn1 + [H]", "bond_dissociation_enthalpy_ev": 4.901}